# Enthalpies of isomers (calculated, gas phase, 298.15 K)

## C12H20O2 (±0.01 eV)

isomer	enthalpy above the lowest of these (eV)
COC(=O)[C@H]1CC[C@@H]2CCCCC[C@@H]21	0.000
COC(=O)[C@H]1CC[C@H]2CCCCC[C@@H]21	0.026
COC(=O)[C@H]1CC[C@@H]2CCCCC[C@H]21	0.073
COC(=O)[C@H]1CC[C@H]2CCCCC[C@H]21	0.096

## C17H19NO2 (±0.013 eV)

isomer	enthalpy above the lowest of these (eV)
CC(C)C#C[C@H]1C[C@@]1(C)C(=O)c1ccc(/C=N/O)cc1	0.000
CC(C)C#C[C@H]1C[C@]1(C)C(=O)c1ccc(/C=N/O)cc1	0.025
CC(C)C#C[C@H]1C[C@@]1(C)C(=O)c1ccc(/C=N\O)cc1	0.103
CC(C)C#C[C@H]1C[C@]1(C)C(=O)c1ccc(/C=N\O)cc1	0.124

## C10H20F3NO2Si (±0.012 eV)

isomer	enthalpy above the lowest of these (eV)
CCO[C@H]1NC[C@H]([Si](C)(C)C)[C@@H]1OC(F)(F)F	0.000
CCO[C@H]1NC[C@@H]([Si](C)(C)C)[C@@H]1OC(F)(F)F	0.023
CCO[C@H]1NC[C@@H]([Si](C)(C)C)[C@H]1OC(F)(F)F	0.097
CCO[C@H]1NC[C@H]([Si](C)(C)C)[C@H]1OC(F)(F)F	0.097

## C10H20O (±0.009 eV)

isomer	enthalpy above the lowest of these (eV)
CCO[C@@H]1C[C@H](C(C)(C)C)C1	0.000
CCO[C@@H]1C[C@@H](C(C)(C)C)C1	0.041

## C13H16FN5O2S (±0.04 eV)

isomer	enthalpy above the lowest of these (eV)
O=C(N[C@H]1NCC[C@H]1C(=O)c1nccnc1S)N[C@@H]1C[C@H]1F	0.000
C=C[C@H](N)c1cnnc2nc(C(C)(C)[C@H](F)NOC=O)sc12	1.722

## C10H12OS (±0.01 eV)

isomer	enthalpy above the lowest of these (eV)
C=CC/C=C/OCc1cccs1	0.000
C=CC/C=C\OCc1cccs1	0.029

## C6H12FNO (±0.018 eV)

isomer	enthalpy above the lowest of these (eV)
OC[C@H]1C[C@@H](F)CCN1	0.000
COC1(F)CCNCC1	0.088

## C5H7NO4 (±0.009 eV)

isomer	enthalpy above the lowest of these (eV)
O=C(/C=C/CO)C[N+](=O)[O-]	0.000
O=C(/C=C\CO)C[N+](=O)[O-]	0.061